**Geometry, calculated (isolated molecules, Å, at the energy minimum)**

24
C8H12F2O2
H -2.553 0.449 0.057
C 1.478 1.187 -1.243
H 0.545 -2.532 0.893
C -0.653 0.860 -2.382
H -1.511 0.287 2.290
H 0.804 -0.657 -2.004
H 1.886 -1.531 0.323
H -1.323 1.720 0.254
H -0.407 -0.781 3.146
C -0.877 -0.593 2.182
H 0.763 0.482 1.328
C -0.487 -0.231 -0.262
F 2.509 0.636 -0.553
H -0.946 -1.188 -0.532
H 1.867 1.575 -2.183
H -1.519 -1.447 1.952
H 1.607 -1.733 2.049
C 0.183 -0.413 1.099
C -1.596 0.820 -0.296
F 1.027 2.241 -0.507
O -1.762 1.167 -1.683
C 1.114 -1.620 1.084
O -0.515 1.118 -3.542
C 0.366 0.183 -1.468

Structure: CC(C)[C@H]1COC(=O)[C@H]1C(F)F